Conformers, computed (gas phase, atoms numbered as in the SMILES, hydrogens last, from a machine-learned potential, ±0.1 kcal/mol)

CC[C@]1(F)S[C@H](F)[C@@H](N(B(O)O)c2ccc(C)nn2)[C@@H]1SC

conformer: shape | energy above the lowest (kcal/mol)
1: C1-C2-C3-F4 60°; C6-C8-N9-B10 60°; C8-N9-B10-O11 5°; N9-B10-O11-H30 -178°; N9-B10-O12-H31 5°; hydrogen bond O12-H···N19 1.78 Å | 0.00
2: C1-C2-C3-F4 -178°; C6-C8-N9-B10 -132°; C8-N9-B10-O11 161°; N9-B10-O11-H30 174°; N9-B10-O12-H31 -25° | 4.36
3: C1-C2-C3-F4 61°; C6-C8-N9-B10 -138°; C8-N9-B10-O11 -169°; N9-B10-O11-H30 179°; N9-B10-O12-H31 -176° | 6.61
4: C1-C2-C3-F4 60°; C6-C8-N9-B10 -94°; C8-N9-B10-O11 168°; N9-B10-O11-H30 180°; N9-B10-O12-H31 173° | 7.20
5: C1-C2-C3-F4 -61°; C6-C8-N9-B10 8°; C8-N9-B10-O11 -140°; N9-B10-O11-H30 11°; N9-B10-O12-H31 16° | 8.82

CC[C@]1(F)SCC[C@H](Cl)[C@H]1NC[C@H]1c2ccccc2CC[C@H]1SC

1: C1-C2-C3-F4 -37°; C8-C10-N11-C12 51°; C10-N11-C12-C13 -178°; N11-C12-C13-C14 68°; C21-C22-S23-C24 -170°; C2 on C3 equatorial; F4 on C3 axial; Cl9 on C8 equatorial; N11 on C10 equatorial | 0.00
2: C1-C2-C3-F4 176°; C8-C10-N11-C12 -127°; C10-N11-C12-C13 -173°; N11-C12-C13-C14 67°; C21-C22-S23-C24 -76°; C2 on C3 equatorial; F4 on C3 axial; Cl9 on C8 equatorial; N11 on C10 equatorial | 0.28
3: C1-C2-C3-F4 -179°; C8-C10-N11-C12 -134°; C10-N11-C12-C13 156°; N11-C12-C13-C14 -70°; C21-C22-S23-C24 -172°; C2 on C3 equatorial; F4 on C3 axial; Cl9 on C8 equatorial; N11 on C10 equatorial | 0.46
4: C1-C2-C3-F4 -64°; C8-C10-N11-C12 -90°; C10-N11-C12-C13 141°; N11-C12-C13-C14 -70°; C21-C22-S23-C24 -172°; C2 on C3 axial; F4 on C3 equatorial; Cl9 on C8 axial; N11 on C10 axial | 1.76
5: C1-C2-C3-F4 -20°; C8-C10-N11-C12 -142°; C10-N11-C12-C13 142°; N11-C12-C13-C14 -70°; C21-C22-S23-C24 -69°; C2 on C3 equatorial; F4 on C3 axial; Cl9 on C8 equatorial; N11 on C10 equatorial | 2.89

CC[C@]1(F)SCC[C@H](Cl)[C@H]1NC[C@H]1c2ccccc2CC[C@@H]1SC

1: C1-C2-C3-F4 -180°; C8-C10-N11-C12 -119°; C10-N11-C12-C13 -163°; N11-C12-C13-C14 62°; C21-C22-S23-C24 -71°; C2 on C3 equatorial; F4 on C3 axial; Cl9 on C8 equatorial; N11 on C10 equatorial | 0.00
2: C1-C2-C3-F4 180°; C8-C10-N11-C12 -131°; C10-N11-C12-C13 169°; N11-C12-C13-C14 180°; C21-C22-S23-C24 -68°; C2 on C3 equatorial; F4 on C3 axial; Cl9 on C8 equatorial; N11 on C10 equatorial | 0.21
3: C1-C2-C3-F4 173°; C8-C10-N11-C12 -133°; C10-N11-C12-C13 -179°; N11-C12-C13-C14 -58°; C21-C22-S23-C24 -56° | 0.58
4: C1-C2-C3-F4 49°; C8-C10-N11-C12 -136°; C10-N11-C12-C13 -180°; N11-C12-C13-C14 175°; C21-C22-S23-C24 66°; C2 on C3 axial; F4 on C3 equatorial; Cl9 on C8 axial; N11 on C10 axial | 1.39

CC[C@]1(F)SCC[C@H](Cl)[C@H]1NC[C@@H]1c2ccccc2CC[C@H]1SC

1: C1-C2-C3-F4 57°; C8-C10-N11-C12 -117°; C10-N11-C12-C13 179°; N11-C12-C13-C14 57°; C21-C22-S23-C24 -78°; C2 on C3 equatorial; F4 on C3 axial; Cl9 on C8 equatorial; N11 on C10 equatorial | 0.00
2: C1-C2-C3-F4 57°; C8-C10-N11-C12 -119°; C10-N11-C12-C13 -179°; N11-C12-C13-C14 -57°; C21-C22-S23-C24 91°; C2 on C3 equatorial; F4 on C3 axial; Cl9 on C8 equatorial; N11 on C10 equatorial | 1.51
3: C1-C2-C3-F4 58°; C8-C10-N11-C12 -126°; C10-N11-C12-C13 178°; N11-C12-C13-C14 -108°; C21-C22-S23-C24 -74°; C2 on C3 equatorial; F4 on C3 axial; Cl9 on C8 equatorial; N11 on C10 equatorial | 2.11
4: C1-C2-C3-F4 -177°; C8-C10-N11-C12 68°; C10-N11-C12-C13 -166°; N11-C12-C13-C14 77°; C21-C22-S23-C24 -69°; C2 on C3 equatorial; F4 on C3 axial; Cl9 on C8 equatorial; N11 on C10 equatorial | 2.39
5: C1-C2-C3-F4 -169°; C8-C10-N11-C12 -71°; C10-N11-C12-C13 -155°; N11-C12-C13-C14 65°; C21-C22-S23-C24 -58° | 3.20

CC[C@]1(F)SCC[C@H](Cl)[C@@H]1NC[C@@H]1c2ccccc2CC[C@H]1SC

1: C1-C2-C3-F4 -65°; C8-C10-N11-C12 95°; C10-N11-C12-C13 171°; N11-C12-C13-C14 58°; C21-C22-S23-C24 -76°; C2 on C3 equatorial; F4 on C3 axial; Cl9 on C8 equatorial; N11 on C10 axial | 0.00
2: C1-C2-C3-F4 56°; C8-C10-N11-C12 139°; C10-N11-C12-C13 -77°; N11-C12-C13-C14 -87°; C21-C22-S23-C24 -76°; C2 on C3 equatorial; F4 on C3 axial; Cl9 on C8 equatorial; N11 on C10 axial | 2.57
3: C1-C2-C3-F4 58°; C8-C10-N11-C12 83°; C10-N11-C12-C13 146°; N11-C12-C13-C14 -175°; C21-C22-S23-C24 -161°; C2 on C3 equatorial; F4 on C3 axial; Cl9 on C8 equatorial; N11 on C10 axial | 3.38
4: C1-C2-C3-F4 -55°; C8-C10-N11-C12 58°; C10-N11-C12-C13 64°; N11-C12-C13-C14 175°; C21-C22-S23-C24 -172°; C2 on C3 equatorial; F4 on C3 axial; Cl9 on C8 equatorial; N11 on C10 axial | 3.50
5: C1-C2-C3-F4 163°; C8-C10-N11-C12 123°; C10-N11-C12-C13 178°; N11-C12-C13-C14 -167°; C21-C22-S23-C24 -162°; C2 on C3 equatorial; F4 on C3 axial; Cl9 on C8 equatorial; N11 on C10 axial | 4.74

CC[C@]1(N(B(O)O)S(=O)(=O)c2ccccc2)CNC[C@H]1NN

1: C1-C2-C3-N4 61°; C2-C3-N4-B5 65°; C3-N4-B5-O6 -173°; N4-B5-O6-H28 7°; N4-B5-O7-H29 -177°; hydrogen bond O6-H···O9 1.74 Å | 0.00
2: C1-C2-C3-N4 60°; C2-C3-N4-B5 -106°; C3-N4-B5-O6 -159°; N4-B5-O6-H28 2°; N4-B5-O7-H29 -177°; hydrogen bond O6-H···O9 1.84 Å | 0.38
3: C1-C2-C3-N4 -64°; C2-C3-N4-B5 78°; C3-N4-B5-O6 -117°; N4-B5-O6-H28 -174°; N4-B5-O7-H29 5° | 3.55
4: C1-C2-C3-N4 57°; C2-C3-N4-B5 41°; C3-N4-B5-O6 -134°; N4-B5-O6-H28 -167°; N4-B5-O7-H29 -170°; hydrogen bond N21-H···O9 2.16 Å | 11.48